**Reaction energies, computed (gas phase, 298.15 K, machine-learned potential, ±0.6 kcal/mol)**

{"reaction": "N#CCC(C[SiH3])C(=O)O + ClCl → N#CCC(C(=O)O)C([SiH3])Cl + Cl", "type": "chlorination of a saturated carbon", "reaction_enthalpy_kcal_per_mol": -25.6, "gibbs_energy_of_reaction_kcal_per_mol": -25.1}
{"reaction": "N#CCC(N)C(=O)O + O → NC(=O)CC(N)C(=O)O", "type": "addition of water to the C≡N bond", "reaction_enthalpy_kcal_per_mol": -21.6, "gibbs_energy_of_reaction_kcal_per_mol": -9.4}
{"reaction": "N#CCCC(C(=O)O)C(=O)O → N#CCCCC(=O)O + O=C=O", "type": "loss of carbon dioxide", "reaction_enthalpy_kcal_per_mol": -10.7, "gibbs_energy_of_reaction_kcal_per_mol": -21.5}
{"reaction": "N#CCCC(CCO)C(=O)O → N#CCCCCCO + O=C=O", "type": "loss of carbon dioxide", "reaction_enthalpy_kcal_per_mol": -6.4, "gibbs_energy_of_reaction_kcal_per_mol": -18.1}
{"reaction": "N#Cc1ccc(C(CN)C(=O)O)cc1 + ClCl → N#Cc1ccc(C(CN)C(=O)O)c(Cl)c1 + Cl", "type": "chlorination of the aromatic ring", "reaction_enthalpy_kcal_per_mol": -27.9, "gibbs_energy_of_reaction_kcal_per_mol": -26.4}
{"reaction": "N#Cc1ccc(CC(C(=O)O)C(F)F)cc1 + O[N+](=O)[O-] → N#Cc1ccc(CC(C(=O)O)C(F)F)cc1[N+](=O)[O-] + O", "type": "nitration of the aromatic ring with nitric acid", "reaction_enthalpy_kcal_per_mol": -23.1, "gibbs_energy_of_reaction_kcal_per_mol": -21.3}
{"reaction": "N#Cc1ccc(CC(C(=O)O)C2CC2)cc1 + O[N+](=O)[O-] → N#Cc1ccc(CC(C(=O)O)C2CC2)cc1[N+](=O)[O-] + O", "type": "nitration of the aromatic ring with nitric acid", "reaction_enthalpy_kcal_per_mol": -22.7, "gibbs_energy_of_reaction_kcal_per_mol": -20.7}
{"reaction": "NC(=O)C(Cc1ccco1)C(=O)O + ClCl → NC(=O)C(Cc1occc1Cl)C(=O)O + Cl", "type": "chlorination of the aromatic ring", "reaction_enthalpy_kcal_per_mol": -25.2, "gibbs_energy_of_reaction_kcal_per_mol": -25.0}
{"reaction": "NC(=O)CC(C(=O)O)C1CO1 + C → CC(=O)O + NC(=O)CCC1CO1", "type": "exchange of groups with methane", "reaction_enthalpy_kcal_per_mol": 3.2, "gibbs_energy_of_reaction_kcal_per_mol": -1.5}
{"reaction": "NC(=O)CC(Cl)C(=O)O + C → CCC(N)=O + O=C(O)CCl", "type": "exchange of groups with methane", "reaction_enthalpy_kcal_per_mol": 6.5, "gibbs_energy_of_reaction_kcal_per_mol": 3.1}
{"reaction": "NC(CCl)C(=O)O + CO → COC(=O)C(N)CCl + O", "type": "esterification with methanol", "reaction_enthalpy_kcal_per_mol": -5.3, "gibbs_energy_of_reaction_kcal_per_mol": -4.7}
{"reaction": "NC(CF)C(=O)O + CN → CNC(=O)C(N)CF + O", "type": "condensation of the acid with methylamine", "reaction_enthalpy_kcal_per_mol": -9.3, "gibbs_energy_of_reaction_kcal_per_mol": -8.6}